Calculated deprotonation enthalpies (gas phase, 298.15 K, from a machine-learned potential, ±2 kJ/mol)

CC(C)C1CCN(N)C(=O)C1:

ion formed: atom, deprotonation enthalpy (kJ/mol)
CC(C)C1[CH-]C(=O)N(N)CC1: C, 1552
CC(C)C1CCN([NH-])C(=O)C1: N, 1578

CC(C)CCC(C)C#N:

C[C-](C#N)CCC(C)C: C, 1568

NCNC(=O)OCC(N)=O:

NC[N-]C(=O)OCC(N)=O: N, 1449
[NH-]C(=O)COC(=O)NCN: N, 1490
NCNC(=O)O[CH-]C(N)=O: C, 1551

CC#Cc1cc(-c2ccc(N)cc2)no1:

CC#Cc1cc(-c2ccc([NH-])cc2)no1: N, 1490

CC(=O)NC1CCC(Br)CC1:

CC(=O)[N-]C1CCC(Br)CC1: N, 1477
[CH2-]C(=O)NC1CCC(Br)CC1: C, 1557

NC(=O)c1cccnc1N:

[NH-]c1ncccc1C(N)=O: N, 1449
[NH-]C(=O)c1cccnc1N: N, 1453